Computed isomers (isolated molecules, 298.15 K):

**C7H6ClNO (±0.2 kcal/mol)**

{"isomer": "O/N=C\\c1cccc(Cl)c1", "relative_enthalpy_kcal_per_mol": 2.2}
{"isomer": "O/N=C/c1cccc(Cl)c1", "relative_enthalpy_kcal_per_mol": 0.0}

**C5H10ClNSi (±0.18 kcal/mol)**

{"isomer": "C=C[C@H]([SiH3])N/C=C/Cl", "relative_enthalpy_kcal_per_mol": 3.4}
{"isomer": "C=C[C@H]([SiH3])N/C=C\\Cl", "relative_enthalpy_kcal_per_mol": 0.0}

**C9H15NO2 (±0.2 kcal/mol)**

{"isomer": "CC[C@]12CCCC[C@@H]1[C@@H]2[N+](=O)[O-]", "relative_enthalpy_kcal_per_mol": 34.5}
{"isomer": "CC[C@]12CCCC[C@@H]1[C@H]2[N+](=O)[O-]", "relative_enthalpy_kcal_per_mol": 30.8}
{"isomer": "CC[C@]12CCCC[C@H]1[C@H]2[N+](=O)[O-]", "relative_enthalpy_kcal_per_mol": 3.9}
{"isomer": "CC[C@]12CCCC[C@H]1[C@@H]2[N+](=O)[O-]", "relative_enthalpy_kcal_per_mol": 0.0}

**C14H18N6O (±0.9 kcal/mol)**

{"isomer": "c1ccc(CN[C@H]2OCN[C@H]2NCc2cnccn2)nc1", "relative_enthalpy_kcal_per_mol": 63.1}
{"isomer": "CC(C)[C@H](C)c1ccnc(NC(=O)Nc2ncncn2)c1", "relative_enthalpy_kcal_per_mol": 0.0}
{"isomer": "CC(C)c1nc(Nc2ncc3c(n2)CC3)ncc1[C@H](N)O", "relative_enthalpy_kcal_per_mol": 49.2}

**C12H22N2O4 (±0.8 kcal/mol)**

{"isomer": "CN[C@H](C/C=N/O)O[C@H]1C[C@H]2[C@@H]1COC[C@H]2OC", "relative_enthalpy_kcal_per_mol": 14.4}
{"isomer": "CCOCCOc1cn(CC)cc1O[C@H](C)NO", "relative_enthalpy_kcal_per_mol": 0.0}

**C12H20N4O4 (±0.3 kcal/mol)**

{"isomer": "CN[C@H](C)c1nc(C(=O)O[C@H]2CCCO[C@H]2CN)no1", "relative_enthalpy_kcal_per_mol": 5.2}
{"isomer": "CN[C@H](C)c1nc(C(=O)O[C@@H]2CCCO[C@@H]2CN)no1", "relative_enthalpy_kcal_per_mol": 0.5}
{"isomer": "CN[C@H](C)c1nc(C(=O)O[C@@H]2CCCO[C@H]2CN)no1", "relative_enthalpy_kcal_per_mol": 0.0}
{"isomer": "CN[C@H](C)c1nc(C(=O)O[C@H]2CCCO[C@@H]2CN)no1", "relative_enthalpy_kcal_per_mol": 3.5}

**C21H25NO2 (±0.3 kcal/mol)**

{"isomer": "N[C@H]1CC[C@H]2CCC[C@@H]2OC[C@@H]1C(=O)c1cccc2ccccc12", "relative_enthalpy_kcal_per_mol": 2.0}
{"isomer": "N[C@H]1CC[C@H]2CCC[C@@H]2OC[C@H]1C(=O)c1cccc2ccccc12", "relative_enthalpy_kcal_per_mol": 1.9}
{"isomer": "N[C@H]1CC[C@H]2CCC[C@H]2OC[C@@H]1C(=O)c1cccc2ccccc12", "relative_enthalpy_kcal_per_mol": 0.0}
{"isomer": "N[C@H]1CC[C@H]2CCC[C@H]2OC[C@H]1C(=O)c1cccc2ccccc12", "relative_enthalpy_kcal_per_mol": 1.2}

**C12H14O (±0.2 kcal/mol)**

{"isomer": "CCC/C=C\\c1cccc(C=O)c1", "relative_enthalpy_kcal_per_mol": 1.8}
{"isomer": "CCC/C=C/c1cccc(C=O)c1", "relative_enthalpy_kcal_per_mol": 0.0}